# Bond dissociation enthalpies, computed (gas phase, 298.15 K, machine-learned potential, ±0.6 kcal/mol)

## C=Cc1ccc2cccc([N+](=O)[O-])c2c1

| bond | radicals formed | bond dissociation enthalpy (kcal/mol) |
| --- | --- | --- |
| C-C | vinyl radical ([CH]=C) + O=[N+]([O-])c1cccc2cc[c]cc12 | 116.9 |
| C-H | [CH]=Cc1ccc2cccc([N+](=O)[O-])c2c1 + hydrogen atom ([H]) | 110.9 |
| C-H | C=[C]c1ccc2cccc([N+](=O)[O-])c2c1 + hydrogen atom ([H]) | 102.4 |
| C-H | C=Cc1[c]cc2cccc([N+](=O)[O-])c2c1 + hydrogen atom ([H]) | 112.5 |
| C-H | C=Cc1c[c]c2cccc([N+](=O)[O-])c2c1 + hydrogen atom ([H]) | 113.3 |
| C-H | C=Cc1ccc2[c]ccc([N+](=O)[O-])c2c1 + hydrogen atom ([H]) | 113.5 |
| C-H | C=Cc1ccc2c[c]cc([N+](=O)[O-])c2c1 + hydrogen atom ([H]) | 113.8 |
| C-H | C=Cc1ccc2cc[c]c([N+](=O)[O-])c2c1 + hydrogen atom ([H]) | 115.2 |
| C-H | C=Cc1[c]c2c([N+](=O)[O-])cccc2cc1 + hydrogen atom ([H]) | 112.3 |
| C-N | C=Cc1ccc2ccc[c]c2c1 + O=[N+][O-] | 70.5 |

## C=Cc1cccc2ccc(Br)cc12

| bond | radicals formed | bond dissociation enthalpy (kcal/mol) |
| --- | --- | --- |
| C-C | vinyl radical ([CH]=C) + Brc1ccc2ccc[c]c2c1 | 115.2 |
| C-Br | C=Cc1cccc2cc[c]cc12 + bromine atom ([Br]) | 82.3 |
| C-H | [CH]=Cc1cccc2ccc(Br)cc12 + hydrogen atom ([H]) | 111.6 |
| C-H | C=[C]c1cccc2ccc(Br)cc12 + hydrogen atom ([H]) | 99.1 |
| C-H | C=Cc1[c]ccc2ccc(Br)cc12 + hydrogen atom ([H]) | 112.8 |
| C-H | C=Cc1c[c]cc2ccc(Br)cc12 + hydrogen atom ([H]) | 112.9 |
| C-H | C=Cc1cc[c]c2ccc(Br)cc12 + hydrogen atom ([H]) | 113.4 |
| C-H | C=Cc1cccc2[c]cc(Br)cc12 + hydrogen atom ([H]) | 113.1 |
| C-H | C=Cc1cccc2c[c]c(Br)cc12 + hydrogen atom ([H]) | 114.2 |
| C-H | C=Cc1cccc2ccc(Br)[c]c12 + hydrogen atom ([H]) | 113.0 |

## C=Cc1cccc2ccc(C#N)cc12

| bond | radicals formed | bond dissociation enthalpy (kcal/mol) |
| --- | --- | --- |
| C-C | vinyl radical ([CH]=C) + N#Cc1ccc2ccc[c]c2c1 | 115.3 |
| C-C | C=Cc1cccc2cc[c]cc12 + [C]#N | 133.9 |
| C-H | [CH]=Cc1cccc2ccc(C#N)cc12 + hydrogen atom ([H]) | 112.2 |
| C-H | C=[C]c1cccc2ccc(C#N)cc12 + hydrogen atom ([H]) | 98.9 |
| C-H | C=Cc1[c]ccc2ccc(C#N)cc12 + hydrogen atom ([H]) | 113.0 |
| C-H | C=Cc1c[c]cc2ccc(C#N)cc12 + hydrogen atom ([H]) | 112.9 |
| C-H | C=Cc1cc[c]c2ccc(C#N)cc12 + hydrogen atom ([H]) | 113.7 |
| C-H | C=Cc1cccc2[c]cc(C#N)cc12 + hydrogen atom ([H]) | 113.6 |
| C-H | C=Cc1cccc2c[c]c(C#N)cc12 + hydrogen atom ([H]) | 114.7 |
| C-H | C=Cc1cccc2ccc(C#N)[c]c12 + hydrogen atom ([H]) | 113.5 |

## C=Cc1cccc2ccc(C(C)(C)C)cc12

| bond | radicals formed | bond dissociation enthalpy (kcal/mol) |
| --- | --- | --- |
| C-C | vinyl radical ([CH]=C) + CC(C)(C)c1ccc2ccc[c]c2c1 | 114.8 |
| C-C | C=Cc1cccc2cc[c]cc12 + tert-butyl radical (C[C](C)C) | 98.9 |
| C-C | C=Cc1cccc2ccc([C](C)C)cc12 + methyl radical ([CH3]) | 75.3 |
| C-H | [CH]=Cc1cccc2ccc(C(C)(C)C)cc12 + hydrogen atom ([H]) | 111.5 |
| C-H | C=[C]c1cccc2ccc(C(C)(C)C)cc12 + hydrogen atom ([H]) | 99.1 |
| C-H | C=Cc1[c]ccc2ccc(C(C)(C)C)cc12 + hydrogen atom ([H]) | 112.6 |
| C-H | C=Cc1c[c]cc2ccc(C(C)(C)C)cc12 + hydrogen atom ([H]) | 112.7 |
| C-H | C=Cc1cc[c]c2ccc(C(C)(C)C)cc12 + hydrogen atom ([H]) | 113.2 |
| C-H | C=Cc1cccc2[c]cc(C(C)(C)C)cc12 + hydrogen atom ([H]) | 112.7 |
| C-H | C=Cc1cccc2c[c]c(C(C)(C)C)cc12 + hydrogen atom ([H]) | 111.4 |
| C-H | [CH2]C(C)(C)c1ccc2cccc(C=C)c2c1 + hydrogen atom ([H]) | 102.0 |
| C-H | C=Cc1cccc2ccc(C(C)(C)C)[c]c12 + hydrogen atom ([H]) | 110.3 |

## C=Cc1cccc2ccc(C(C)=O)cc12

| bond | radicals formed | bond dissociation enthalpy (kcal/mol) |
| --- | --- | --- |
| C-C | vinyl radical ([CH]=C) + CC(=O)c1ccc2ccc[c]c2c1 | 115.0 |
| C-C | C=Cc1cccc2cc[c]cc12 + acetyl radical (C[C]=O) | 98.4 |
| C-C | C=Cc1cccc2ccc([C]=O)cc12 + methyl radical ([CH3]) | 84.9 |
| C-H | [CH]=Cc1cccc2ccc(C(C)=O)cc12 + hydrogen atom ([H]) | 111.6 |
| C-H | C=[C]c1cccc2ccc(C(C)=O)cc12 + hydrogen atom ([H]) | 98.8 |
| C-H | C=Cc1[c]ccc2ccc(C(C)=O)cc12 + hydrogen atom ([H]) | 112.9 |
| C-H | C=Cc1c[c]cc2ccc(C(C)=O)cc12 + hydrogen atom ([H]) | 112.8 |
| C-H | C=Cc1cc[c]c2ccc(C(C)=O)cc12 + hydrogen atom ([H]) | 113.5 |
| C-H | C=Cc1cccc2[c]cc(C(C)=O)cc12 + hydrogen atom ([H]) | 113.0 |
| C-H | C=Cc1cccc2c[c]c(C(C)=O)cc12 + hydrogen atom ([H]) | 112.5 |
| C-H | [CH2]C(=O)c1ccc2cccc(C=C)c2c1 + hydrogen atom ([H]) | 96.7 |
| C-H | C=Cc1cccc2ccc(C(C)=O)[c]c12 + hydrogen atom ([H]) | 110.8 |

## C=Cc1cccc2ccc(C(F)(F)F)cc12

| bond | radicals formed | bond dissociation enthalpy (kcal/mol) |
| --- | --- | --- |
| C-C | vinyl radical ([CH]=C) + FC(F)(F)c1ccc2ccc[c]c2c1 | 115.2 |
| C-C | C=Cc1cccc2cc[c]cc12 + F[C](F)F | 110.9 |
| C-F | C=Cc1cccc2ccc([C](F)F)cc12 + fluorine atom ([F]) | 118.3 |
| C-H | [CH]=Cc1cccc2ccc(C(F)(F)F)cc12 + hydrogen atom ([H]) | 112.1 |
| C-H | C=[C]c1cccc2ccc(C(F)(F)F)cc12 + hydrogen atom ([H]) | 99.2 |
| C-H | C=Cc1[c]ccc2ccc(C(F)(F)F)cc12 + hydrogen atom ([H]) | 112.9 |
| C-H | C=Cc1c[c]cc2ccc(C(F)(F)F)cc12 + hydrogen atom ([H]) | 112.8 |
| C-H | C=Cc1cc[c]c2ccc(C(F)(F)F)cc12 + hydrogen atom ([H]) | 113.5 |
| C-H | C=Cc1cccc2[c]cc(C(F)(F)F)cc12 + hydrogen atom ([H]) | 113.5 |
| C-H | C=Cc1cccc2c[c]c(C(F)(F)F)cc12 + hydrogen atom ([H]) | 114.3 |
| C-H | C=Cc1cccc2ccc(C(F)(F)F)[c]c12 + hydrogen atom ([H]) | 113.2 |

## C=Cc1cccc2ccc(CN)cc12

| bond | radicals formed | bond dissociation enthalpy (kcal/mol) |
| --- | --- | --- |
| C-C | vinyl radical ([CH]=C) + NCc1ccc2ccc[c]c2c1 | 114.8 |
| C-C | C=Cc1cccc2cc[c]cc12 + [CH2]N | 95.6 |
| C-N | [CH2]c1ccc2cccc(C=C)c2c1 + amino radical ([NH2]) | 72.3 |
| C-H | [CH]=Cc1cccc2ccc(CN)cc12 + hydrogen atom ([H]) | 111.5 |
| C-H | C=[C]c1cccc2ccc(CN)cc12 + hydrogen atom ([H]) | 99.2 |
| C-H | C=Cc1[c]ccc2ccc(CN)cc12 + hydrogen atom ([H]) | 112.6 |
| C-H | C=Cc1c[c]cc2ccc(CN)cc12 + hydrogen atom ([H]) | 112.7 |
| C-H | C=Cc1cc[c]c2ccc(CN)cc12 + hydrogen atom ([H]) | 113.2 |
| C-H | C=Cc1cccc2[c]cc(CN)cc12 + hydrogen atom ([H]) | 112.8 |
| C-H | C=Cc1cccc2c[c]c(CN)cc12 + hydrogen atom ([H]) | 112.6 |
| C-H | C=Cc1cccc2ccc([CH]N)cc12 + hydrogen atom ([H]) | 78.7 |
| N-H | C=Cc1cccc2ccc(C[NH])cc12 + hydrogen atom ([H]) | 100.7 |
| C-H | C=Cc1cccc2ccc(CN)[c]c12 + hydrogen atom ([H]) | 111.7 |

## C=Cc1cccc2ccc(CO)cc12

| bond | radicals formed | bond dissociation enthalpy (kcal/mol) |
| --- | --- | --- |
| C-C | vinyl radical ([CH]=C) + OCc1ccc2ccc[c]c2c1 | 114.9 |
| C-C | C=Cc1cccc2cc[c]cc12 + [CH2]O | 99.7 |
| C-O | [CH2]c1ccc2cccc(C=C)c2c1 + hydroxyl radical ([OH]) | 80.6 |
| C-H | [CH]=Cc1cccc2ccc(CO)cc12 + hydrogen atom ([H]) | 111.5 |
| C-H | C=[C]c1cccc2ccc(CO)cc12 + hydrogen atom ([H]) | 99.2 |
| C-H | C=Cc1[c]ccc2ccc(CO)cc12 + hydrogen atom ([H]) | 112.7 |
| C-H | C=Cc1c[c]cc2ccc(CO)cc12 + hydrogen atom ([H]) | 112.7 |
| C-H | C=Cc1cc[c]c2ccc(CO)cc12 + hydrogen atom ([H]) | 113.3 |
| C-H | C=Cc1cccc2[c]cc(CO)cc12 + hydrogen atom ([H]) | 112.9 |
| C-H | C=Cc1cccc2c[c]c(CO)cc12 + hydrogen atom ([H]) | 113.4 |
| C-H | C=Cc1cccc2ccc([CH]O)cc12 + hydrogen atom ([H]) | 82.2 |
| O-H | C=Cc1cccc2ccc(C[O])cc12 + hydrogen atom ([H]) | 105.5 |
| C-H | C=Cc1cccc2ccc(CO)[c]c12 + hydrogen atom ([H]) | 111.8 |